Conformers (calculated, gas phase, atoms numbered as in the SMILES, hydrogens last, ±0.1 kcal/mol)

O=Cc1ccc([N+](=O)[O-])cn1:

| conformer | shape | ΔE (kcal/mol) |
| --- | --- | --- |
| 1 | O1-C2-C3-C4 0°; C5-C6-N7-O8 1° | 0.00 |
| 2 | O1-C2-C3-C4 180°; C5-C6-N7-O8 -180° | 4.49 |

CO[C@H]1OC[C@H](CN)[C@@H]1N:

| conformer | shape | ΔE (kcal/mol) |
| --- | --- | --- |
| 1 | C1-O2-C3-O4 65°; C5-C6-C7-N8 -65°; C6-C7-N8-H20 58°; C6-C9-N10-H23 -69° | 0.00 |
| 2 | C1-O2-C3-O4 63°; C5-C6-C7-N8 -176°; C6-C7-N8-H20 -55°; C6-C9-N10-H23 180° | 0.50 |
| 3 | C1-O2-C3-O4 62°; C5-C6-C7-N8 -171°; C6-C7-N8-H20 -178°; C6-C9-N10-H23 73° | 0.66 |
| 4 | C1-O2-C3-O4 63°; C5-C6-C7-N8 67°; C6-C7-N8-H20 174°; C6-C9-N10-H23 179° | 2.12 |
| 5 | C1-O2-C3-O4 64°; C5-C6-C7-N8 63°; C6-C7-N8-H20 54°; C6-C9-N10-H23 -66° | 2.15 |

COC[C@]1(C(N)=O)[C@H](N)SC[C@]2(Cl)O[C@@H](Cl)C[C@]21S(N)(=O)=O:

| conformer | shape | ΔE (kcal/mol) |
| --- | --- | --- |
| 1 | C1-O2-C3-C4 -163°; O2-C3-C4-C5 60°; C3-C4-C5-N6 -121°; C4-C5-N6-H28 -37°; C4-C8-N9-H31 -173°; C3 on C4 equatorial; C5 on C4 axial; N9 on C8 axial; Cl13 on C12 axial; O14 on C12 equatorial; C17 on C18 equatorial; S19 on C18 axial; hydrogen bond N9-H···O2 2.26 Å; hydrogen bond N20-H···N9 1.77 Å | 0.00 |
| 2 | C1-O2-C3-C4 -169°; O2-C3-C4-C5 -71°; C3-C4-C5-N6 61°; C4-C5-N6-H28 -168°; C4-C8-N9-H31 -84°; C3 on C4 equatorial; C5 on C4 axial; N9 on C8 axial; Cl13 on C12 axial; O14 on C12 equatorial; C17 on C18 equatorial; S19 on C18 axial; hydrogen bond N6-H···O2 1.91 Å; hydrogen bond N9-H···O21 2.00 Å | 2.67 |
| 3 | C1-O2-C3-C4 -177°; O2-C3-C4-C5 53°; C3-C4-C5-N6 -117°; C4-C5-N6-H28 -175°; C4-C8-N9-H31 -88°; C3 on C4 equatorial; C5 on C4 axial; N9 on C8 axial; Cl13 on C12 axial; O14 on C12 equatorial; C17 on C18 equatorial; S19 on C18 axial; hydrogen bond N9-H···O22 1.96 Å | 3.65 |
| 4 | C1-O2-C3-C4 -171°; O2-C3-C4-C5 -83°; C3-C4-C5-N6 60°; C4-C5-N6-H28 -15°; C4-C8-N9-H31 71°; hydrogen bond N6-H···O2 2.05 Å | 4.16 |
| 5 | C1-O2-C3-C4 -176°; O2-C3-C4-C5 -85°; C3-C4-C5-N6 63°; C4-C5-N6-H28 -165°; C4-C8-N9-H31 70°; hydrogen bond N6-H···O2 2.11 Å | 5.29 |

COC[C@]1(C(N)=O)[C@H](N)SC[C@@]2(Cl)O[C@@H](Cl)C[C@]21S(N)(=O)=O:

| conformer | shape | ΔE (kcal/mol) |
| --- | --- | --- |
| 1 | C1-O2-C3-C4 170°; O2-C3-C4-C5 -47°; C3-C4-C5-N6 7°; C4-C5-N6-H28 174°; C4-C8-N9-H31 69°; hydrogen bond N6-H···O2 1.90 Å; hydrogen bond N20-H···O2 1.86 Å | 0.00 |
| 2 | C1-O2-C3-C4 -148°; O2-C3-C4-C5 -161°; C3-C4-C5-N6 52°; C4-C5-N6-H28 175°; C4-C8-N9-H31 84°; hydrogen bond N6-H···O21 1.87 Å; hydrogen bond N9-H···O7 2.14 Å; hydrogen bond N20-H···O2 2.08 Å | 7.44 |
| 3 | C1-O2-C3-C4 169°; O2-C3-C4-C5 148°; C3-C4-C5-N6 -57°; C4-C5-N6-H28 -18°; C4-C8-N9-H31 -74°; hydrogen bond N6-H···N9 2.01 Å; hydrogen bond N9-H···O2 2.05 Å; hydrogen bond N20-H···O7 2.02 Å | 7.57 |
| 4 | C1-O2-C3-C4 -175°; O2-C3-C4-C5 12°; C3-C4-C5-N6 20°; C4-C5-N6-H28 -168°; C4-C8-N9-H31 161°; hydrogen bond N6-H···O2 1.80 Å | 7.94 |
| 5 | C1-O2-C3-C4 175°; O2-C3-C4-C5 152°; C3-C4-C5-N6 -158°; C4-C5-N6-H28 -18°; C4-C8-N9-H31 164°; hydrogen bond N9-H···O2 2.13 Å | 10.06 |

O[C@H](Br)/C=C/Oc1ccccc1:

| conformer | shape | ΔE (kcal/mol) |
| --- | --- | --- |
| 1 | H13-O1-C2-Br3 -61°; O1-C2-C4-C5 1°; C4-C5-O6-C7 -158°; C5-O6-C7-C8 31° | 0.00 |
| 2 | H13-O1-C2-Br3 -60°; O1-C2-C4-C5 2°; C4-C5-O6-C7 -5°; C5-O6-C7-C8 -77° | 0.19 |
| 3 | H13-O1-C2-Br3 -60°; O1-C2-C4-C5 5°; C4-C5-O6-C7 -5°; C5-O6-C7-C8 -73° | 0.21 |
| 4 | H13-O1-C2-Br3 -57°; O1-C2-C4-C5 -131°; C4-C5-O6-C7 -157°; C5-O6-C7-C8 32° | 0.37 |
| 5 | H13-O1-C2-Br3 -56°; O1-C2-C4-C5 -131°; C4-C5-O6-C7 5°; C5-O6-C7-C8 75° | 0.38 |

O[C@H](Br)/C=C\Oc1ccccc1:

| conformer | shape | ΔE (kcal/mol) |
| --- | --- | --- |
| 1 | H13-O1-C2-Br3 83°; O1-C2-C4-C5 30°; C4-C5-O6-C7 148°; C5-O6-C7-C8 -35° | 0.00 |
| 2 | H13-O1-C2-Br3 83°; O1-C2-C4-C5 29°; C4-C5-O6-C7 151°; C5-O6-C7-C8 -33° | 0.01 |
| 3 | H13-O1-C2-Br3 84°; O1-C2-C4-C5 28°; C4-C5-O6-C7 154°; C5-O6-C7-C8 -32° | 0.04 |
| 4 | H13-O1-C2-Br3 -61°; O1-C2-C4-C5 -141°; C4-C5-O6-C7 -156°; C5-O6-C7-C8 35° | 0.65 |